Bond lengths and angles, calculated (gas phase, atoms numbered as in the SMILES, hydrogens last):

CSCO/C=C\C(C)C

| bond | length (Å) |
| --- | --- |
| C1-S2 | 1.801 |
| S2-C3 | 1.801 |
| C3-O4 | 1.411 |
| O4-C5 | 1.370 |
| C5=C6 | 1.331 |
| C6-C7 | 1.499 |
| C7-C8 | 1.527 |
| C7-C9 | 1.528 |

| angle | value (degrees) |
| --- | --- |
| C1-S2-C3 | 98.2 |
| S2-C3-O4 | 114.6 |
| C3-O4-C5 | 114.8 |
| O4-C5-C6 | 121.7 |
| C5-C6-C7 | 125.7 |
| C6-C7-C8 | 110.5 |
| C6-C7-C9 | 110.3 |
| C8-C7-C9 | 110.5 |

CSCO/C=C\C(F)(F)F

| bond | length (Å) |
| --- | --- |
| C1-S2 | 1.802 |
| S2-C3 | 1.793 |
| C3-O4 | 1.421 |
| O4-C5 | 1.348 |
| C5=C6 | 1.332 |
| C6-C7 | 1.489 |
| C7-F8 | 1.339 |
| C7-F9 | 1.339 |
| C7-F10 | 1.342 |

| angle | value (degrees) |
| --- | --- |
| C1-S2-C3 | 98.3 |
| S2-C3-O4 | 113.7 |
| C3-O4-C5 | 115.2 |
| O4-C5-C6 | 121.9 |
| C5-C6-C7 | 122.9 |
| C6-C7-F8 | 110.4 |
| C6-C7-F9 | 113.1 |
| C6-C7-F10 | 112.6 |
| F8-C7-F9 | 107.0 |
| F8-C7-F10 | 106.9 |
| F9-C7-F10 | 106.5 |

CSCO/C=C/C(F)F

| bond | length (Å) |
| --- | --- |
| C1-S2 | 1.801 |
| S2-C3 | 1.794 |
| C3-O4 | 1.419 |
| O4-C5 | 1.349 |
| C5=C6 | 1.334 |
| C6-C7 | 1.478 |
| C7-F8 | 1.363 |
| C7-F9 | 1.365 |

| angle | value (degrees) |
| --- | --- |
| C1-S2-C3 | 98.5 |
| S2-C3-O4 | 114.7 |
| C3-O4-C5 | 117.3 |
| O4-C5-C6 | 128.4 |
| C5-C6-C7 | 119.1 |
| C6-C7-F8 | 110.7 |
| C6-C7-F9 | 110.7 |
| F8-C7-F9 | 105.8 |